Calculated isomers (isolated molecules, 298.15 K):

C9H16FN (±2 kJ/mol):

| isomer | enthalpy above the lowest of these (kJ/mol) |
| --- | --- |
| F[C@@]12CCCC[C@H]1CNCC2 | 14.3 |
| F[C@@H]1NCC[C@H]2CCCC[C@@H]21 | 0.0 |

C7H12O3S (±0.9 kJ/mol):

| isomer | enthalpy above the lowest of these (kJ/mol) |
| --- | --- |
| CS(=O)(=O)C/C(O)=C\C1CC1 | 10.0 |
| CS(=O)(=O)C/C(O)=C/C1CC1 | 0.0 |

C10H10O3 (±2 kJ/mol):

| isomer | enthalpy above the lowest of these (kJ/mol) |
| --- | --- |
| O=CC(C=O)COc1ccccc1 | 176.5 |
| C=COC(=O)COc1ccccc1 | 163.1 |
| C=Cc1cccc(OCC(=O)O)c1 | 112.7 |
| O=CCC(=O)OCc1ccccc1 | 82.4 |
| Cc1ccc(C(=O)CC(=O)O)cc1 | 0.0 |

C4H8BrNO3 (±1.7 kJ/mol):

| isomer | enthalpy above the lowest of these (kJ/mol) |
| --- | --- |
| O=[N+]([O-])CC[C@@H](Br)CO | 287.1 |
| O=C(NCBr)OCCO | 0.0 |